# Geometry, calculated (gas phase, Å, at the energy minimum)

24
C11H9NO3
O 3.431 0.898 -3.709
H -0.994 -1.200 -0.913
H 1.010 0.929 2.487
C -0.595 0.403 1.210
H 1.556 1.927 0.526
H -0.657 0.821 3.278
H 0.349 -1.323 -3.002
C -2.748 -0.702 1.886
O 2.139 -0.680 -4.441
C -0.048 0.733 2.390
C 0.599 -0.626 -2.218
C -2.034 0.110 1.088
H 2.902 1.776 -1.558
C 1.302 1.199 -0.230
C 1.689 0.213 -2.365
C 2.055 1.131 -1.391
C 0.201 0.356 -0.038
C -2.178 -1.557 2.939
H -1.083 -1.665 2.949
N 2.480 0.138 -3.600
H -3.817 -0.795 1.747
O -2.869 -2.149 3.741
H -2.547 0.609 0.273
C -0.145 -0.545 -1.049
SMILES: C=C(/C=C\C=O)c1ccc([N+](=O)[O-])cc1

17
C7H7NO2
H -1.922 1.091 -0.309
H -2.498 -1.162 0.118
H -0.928 -2.594 1.316
C -0.491 -1.975 0.533
C 1.285 0.328 -0.755
O -0.549 2.942 0.827
H 1.176 -0.625 -1.254
C 0.377 2.294 0.408
N 0.108 -3.504 -1.510
C -0.160 -2.845 -0.599
C -1.124 0.382 -0.133
H 2.256 0.797 -0.764
O 1.645 2.748 0.425
C -1.453 -0.884 0.144
H 0.438 -1.555 0.915
C 0.237 0.933 -0.178
H 1.604 3.630 0.815
SMILES: C=C(/C=C\CC#N)C(=O)O

20
C8H9NO2
C -0.090 1.086 0.407
H 1.636 0.405 -2.470
C -0.812 0.635 1.437
H 1.311 -3.581 -1.134
C 0.503 0.311 -0.684
H 1.158 -3.396 -2.905
H 0.092 2.153 0.332
H -0.295 -3.444 -1.867
O 0.832 -1.700 -1.871
H -2.478 1.407 2.536
C 0.365 -1.175 -0.728
C -1.090 2.940 2.319
C -1.393 1.522 2.505
H -1.022 1.220 3.485
C 0.742 -3.127 -1.941
H 1.301 2.018 -1.620
C 1.188 0.944 -1.652
H -1.011 -0.420 1.549
N -0.833 4.054 2.147
O -0.105 -1.854 0.154
SMILES: C=C(/C=C/CC#N)C(=O)OC

23
C9H13N
H 2.329 -0.825 -1.943
H 0.984 -1.537 0.731
H 0.354 0.654 -2.340
C 0.782 1.641 -0.053
C -1.155 0.704 2.311
H -1.409 1.250 1.403
H 1.180 -1.530 -3.085
C 0.501 0.348 -0.262
C -0.259 -0.463 1.990
H -0.202 -1.238 2.743
H 1.246 -2.125 -1.434
C 0.433 -0.612 0.855
H 0.839 2.334 -0.882
C 1.322 -1.227 -2.048
H -2.079 0.352 2.770
C 0.268 -0.193 -1.655
H -1.263 -1.629 -1.111
H 0.993 2.026 0.935
N -0.001 2.380 3.964
H -1.312 -1.130 -2.802
C -0.522 1.643 3.240
H -1.896 -0.039 -1.541
C -1.135 -0.781 -1.785
SMILES: C=C(/C=C\CC#N)C(C)C

20
C8H11N
C -1.100 2.975 -0.865
H -0.112 1.822 0.555
C -1.681 -0.295 0.500
H -2.186 0.539 0.032
C 0.384 1.082 -1.396
C -0.533 -0.788 0.019
H -2.158 -0.748 1.359
H 0.264 -2.752 -0.143
N -2.035 3.564 -1.204
H 0.866 1.361 -2.323
C 1.505 -1.649 1.223
H 1.979 -2.536 1.640
C 0.140 -1.987 0.629
H 1.403 -0.911 2.019
C 0.076 2.208 -0.446
H -0.509 -2.410 1.396
C 0.132 -0.211 -1.163
H 0.921 2.896 -0.395
H 2.170 -1.234 0.466
H 0.475 -0.926 -1.903
SMILES: C=C(/C=C\CC#N)CC